Calculated enthalpies of homolysis of CP(C)PCB(O)O (isolated molecules, 298.15 K, machine-learned potential, ±0.5 kcal/mol)

bond: radicals formed; enthalpy of homolysis (kcal/mol)
- B-O: CP(C)PC[B]O + [OH]; 150.0
- O-H: CP(C)PCB([O])O + [H]; 115.1
- C-B: [CH2]PP(C)C + O[B]O; 100.1
- C-H: [CH2]P(C)PCB(O)O + [H]; 95.3
- C-H: CP(C)P[CH]B(O)O + [H]; 89.3
- P-H: CP(C)[P]CB(O)O + [H]; 76.1
- C-P: [CH3] + C[P]PCB(O)O; 70.6
- C-P: CP(C)[PH] + [CH2]B(O)O; 66.2
- P-P: C[P]C + OB(O)C[PH]; 59.5